Bond dissociation enthalpy by substituent, calculated (gas phase, 298.15 K, machine-learned potential, ±3 kJ/mol)

substituent	molecule	product	bond dissociation enthalpy (kJ/mol)
tert-butyl	CC(C)(C)c1ccc2cc(C(=O)O)oc2c1	CC(C)(C)c1[c]c2oc(C(=O)O)cc2cc1 + [H]	477
ethyl	CCc1ccc2cc(C(=O)O)oc2c1	CCc1[c]c2oc(C(=O)O)cc2cc1 + [H]	482
H	O=C(O)c1cc2ccccc2o1	O=C(O)c1cc2ccc[c]c2o1 + [H]	483
cyclopropyl	O=C(O)c1cc2ccc(C3CC3)cc2o1	O=C(O)c1cc2ccc(C3CC3)[c]c2o1 + [H]	481
hydroxy	O=C(O)c1cc2ccc(O)cc2o1	O=C(O)c1cc2ccc(O)[c]c2o1 + [H]	487
formyl	O=Cc1ccc2cc(C(=O)O)oc2c1	O=Cc1[c]c2oc(C(=O)O)cc2cc1 + [H]	486
methylthio	CSc1ccc2cc(C(=O)O)oc2c1	CSc1[c]c2oc(C(=O)O)cc2cc1 + [H]	481
hydroxymethyl	O=C(O)c1cc2ccc(CO)cc2o1	O=C(O)c1cc2ccc(CO)[c]c2o1 + [H]	483
fluoro	O=C(O)c1cc2ccc(F)cc2o1	O=C(O)c1cc2ccc(F)[c]c2o1 + [H]	494
acetamido	CC(=O)Nc1ccc2cc(C(=O)O)oc2c1	CC(=O)Nc1[c]c2oc(C(=O)O)cc2cc1 + [H]	484
isopropyl	CC(C)c1ccc2cc(C(=O)O)oc2c1	CC(C)c1[c]c2oc(C(=O)O)cc2cc1 + [H]	481
nitro	O=C(O)c1cc2ccc([N+](=O)[O-])cc2o1	O=C(O)c1cc2ccc([N+](=O)[O-])[c]c2o1 + [H]	495
acetoxy	CC(=O)Oc1ccc2cc(C(=O)O)oc2c1	CC(=O)Oc1[c]c2oc(C(=O)O)cc2cc1 + [H]	492
methoxycarbonyl	COC(=O)c1ccc2cc(C(=O)O)oc2c1	COC(=O)c1[c]c2oc(C(=O)O)cc2cc1 + [H]	487
chloro	O=C(O)c1cc2ccc(Cl)cc2o1	O=C(O)c1cc2ccc(Cl)[c]c2o1 + [H]	490
carboxy	O=C(O)c1ccc2cc(C(=O)O)oc2c1	O=C(O)c1[c]c2oc(C(=O)O)cc2cc1 + [H]	488
methoxy	COc1ccc2cc(C(=O)O)oc2c1	COc1[c]c2oc(C(=O)O)cc2cc1 + [H]	484
phenyl	O=C(O)c1cc2ccc(-c3ccccc3)cc2o1	O=C(O)c1cc2ccc(-c3ccccc3)[c]c2o1 + [H]	483
mercapto	O=C(O)c1cc2ccc(S)cc2o1	O=C(O)c1cc2ccc(S)[c]c2o1 + [H]	483
amino	Nc1ccc2cc(C(=O)O)oc2c1	Nc1[c]c2oc(C(=O)O)cc2cc1 + [H]	486

substituent	molecule	product	bond dissociation enthalpy (kJ/mol)
4-fluorophenyl	NC(=S)Nc1ccc(F)cc1	[NH]C(=S)Nc1ccc(F)cc1 + [H]	406
bromo	NC(=S)NBr	[NH]C(=S)NBr + [H]	418
cyclopropyl	NC(=S)NC1CC1	[NH]C(=S)NC1CC1 + [H]	409
carbamoyl	NC(=O)NC(N)=S	[NH]C(=S)NC(N)=O + [H]	410
ethyl	CCNC(N)=S	CCNC([NH])=S + [H]	404
methylsulfonyl	CS(=O)(=O)NC(N)=S	CS(=O)(=O)NC([NH])=S + [H]	417
chloromethyl	NC(=S)NCCl	[NH]C(=S)NCCl + [H]	405
ethynyl	C#CNC(N)=S	C#CNC([NH])=S + [H]	416
vinyl	C=CNC(N)=S	C=CNC([NH])=S + [H]	402
dimethylamino	CN(C)NC(N)=S	CN(C)NC([NH])=S + [H]	412
trimethylsilyl	C[Si](C)(C)NC(N)=S	C[Si](C)(C)NC([NH])=S + [H]	402
tert-butyl	CC(C)(C)NC(N)=S	CC(C)(C)NC([NH])=S + [H]	396
cyanomethyl	N#CCNC(N)=S	N#CCNC([NH])=S + [H]	405
4-nitrophenyl	NC(=S)Nc1ccc([N+](=O)[O-])cc1	[NH]C(=S)Nc1ccc([N+](=O)[O-])cc1 + [H]	399
methylthio	CSNC(N)=S	CSNC([NH])=S + [H]	405
carboxymethyl	NC(=S)NCC(=O)O	[NH]C(=S)NCC(=O)O + [H]	407
formyl	NC(=S)NC=O	[NH]C(=S)NC=O + [H]	414
4-chlorophenyl	NC(=S)Nc1ccc(Cl)cc1	[NH]C(=S)Nc1ccc(Cl)cc1 + [H]	404
4-methoxyphenyl	COc1ccc(NC(N)=S)cc1	COc1ccc(NC([NH])=S)cc1 + [H]	409
oxiranyl	NC(=S)NC1CO1	[NH]C(=S)NC1CO1 + [H]	410

substituent	molecule	product	bond dissociation enthalpy (kJ/mol)
carbamoyl	NC(=O)C1CCN(c2ccccc2)CC1	NC(=O)C1[CH]CN(c2ccccc2)CC1 + [H]	416
tert-butyl	CC(C)(C)C1CCN(c2ccccc2)CC1	CC(C)(C)C1[CH]CN(c2ccccc2)CC1 + [H]	418
fluoro	FC1CCN(c2ccccc2)CC1	FC1[CH]CN(c2ccccc2)CC1 + [H]	424
methylsulfonyl	CS(=O)(=O)C1CCN(c2ccccc2)CC1	CS(=O)(=O)C1[CH]CN(c2ccccc2)CC1 + [H]	420
cyano	N#CC1CCN(c2ccccc2)CC1	N#CC1[CH]CN(c2ccccc2)CC1 + [H]	427
ethyl	CCC1CCN(c2ccccc2)CC1	CCC1[CH]CN(c2ccccc2)CC1 + [H]	399
methoxycarbonyl	COC(=O)C1CCN(c2ccccc2)CC1	COC(=O)C1[CH]CN(c2ccccc2)CC1 + [H]	423
vinyl	C=CC1CCN(c2ccccc2)CC1	C=CC1[CH]CN(c2ccccc2)CC1 + [H]	422
methyl	CC1CCN(c2ccccc2)CC1	CC1[CH]CN(c2ccccc2)CC1 + [H]	421
dimethylamino	CN(C)C1CCN(c2ccccc2)CC1	CN(C)C1[CH]CN(c2ccccc2)CC1 + [H]	400
formyl	O=CC1CCN(c2ccccc2)CC1	O=CC1[CH]CN(c2ccccc2)CC1 + [H]	405
acetyl	CC(=O)C1CCN(c2ccccc2)CC1	CC(=O)C1[CH]CN(c2ccccc2)CC1 + [H]	422
H	c1ccc(N2CCCCC2)cc1	[CH]1CCCN(c2ccccc2)C1 + [H]	420
hydroxymethyl	OCC1CCN(c2ccccc2)CC1	OCC1[CH]CN(c2ccccc2)CC1 + [H]	408
chloro	ClC1CCN(c2ccccc2)CC1	ClC1[CH]CN(c2ccccc2)CC1 + [H]	418
methylthio	CSC1CCN(c2ccccc2)CC1	CSC1[CH]CN(c2ccccc2)CC1 + [H]	423
methoxy	COC1CCN(c2ccccc2)CC1	COC1[CH]CN(c2ccccc2)CC1 + [H]	423
mercapto	SC1CCN(c2ccccc2)CC1	SC1[CH]CN(c2ccccc2)CC1 + [H]	423
hydroxy	OC1CCN(c2ccccc2)CC1	OC1[CH]CN(c2ccccc2)CC1 + [H]	422
bromo	BrC1CCN(c2ccccc2)CC1	BrC1[CH]CN(c2ccccc2)CC1 + [H]	408